## Tautomeric equilibria, computed (isolated molecules, 298.15 K, ±1.4 to 4 kJ/mol)

tautomer A,tautomer B,ΔH (A to B) (kJ/mol),ΔG (A to B) (kJ/mol),B at equilibrium (%)
CC(=O)NCC(N)CCN,CC(O)=NCC(N)CCN,61,60,<1
CC(=O)NCC(N)CCN,C=C(O)NCC(N)CCN,104,106,<1
Cc1c[nH]c(NC(=O)Nc2cccc(Cl)c2Cl)n1,Cc1c[nH]c(=NC(O)=Nc2cccc(Cl)c2Cl)[nH]1,59,61,<1
Cc1c[nH]c(NC(=O)Nc2cccc(Cl)c2Cl)n1,Cc1cnc(NC(=O)Nc2cccc(Cl)c2Cl)[nH]1,3,2,27
Cc1c[nH]c(NC(=O)Nc2cccc(Cl)c2Cl)n1,Cc1c[nH]c(N=C(O)Nc2cccc(Cl)c2Cl)n1,16,20,<1
Cc1c[nH]c(NC(=O)Nc2cccc(Cl)c2Cl)n1,Cc1cnc(NC(O)=Nc2cccc(Cl)c2Cl)[nH]1,60,61,<1
N#CCC(=O)c1cccc(C2CC2)c1,N#CC=C(O)c1cccc(C2CC2)c1,14,15,<1
CC(C)C1CC(=O)N(F)C1,CC(C)C1C=C(O)N(F)C1,67,66,<1
NCCC=CC(=O)CC(N)=O,N=C(O)CC(=O)C=CCCN,60,57,<1
NCCC=CC(=O)CC(N)=O,NCC=CCC(O)=CC(N)=O,45,43,<1
NCCC=CC(=O)CC(N)=O,NCC=CCC(=O)CC(N)=O,4,5,10
NCCC=CC(=O)CC(N)=O,N=C(O)CC(=O)CC=CCN,67,65,<1
CCNCC(N)=O,CCNCC(=N)O,53,54,<1
CCNCC(N)=O,CCNC=C(N)O,88,89,<1
C=CCC=NCOC(C)=O,C=CCC=NCOC(=C)O,105,106,<1
Nc1nnc(S(=O)(=O)Nc2nnnn2C(F)(F)S(N)(=O)=O)[nH]1,Nc1n[nH]c(S(=O)(=O)Nc2nnnn2C(F)(F)S(N)(=O)=O)n1,-20,-18,>99
Nc1nnc(S(=O)(=O)Nc2nnnn2C(F)(F)S(N)(=O)=O)[nH]1,N=c1[nH]nc(S(=O)(=O)N=c2nn[nH]n2C(F)(F)S(N)(=O)=O)[nH]1,147,142,<1
Nc1nnc(S(=O)(=O)Nc2nnnn2C(F)(F)S(N)(=O)=O)[nH]1,Nc1nnc(S(=O)(=O)N=c2[nH]nnn2C(F)(F)S(N)(=O)=O)[nH]1,-3,-2,73
Nc1nnc(S(=O)(=O)Nc2nnnn2C(F)(F)S(N)(=O)=O)[nH]1,Nc1nnc(S(=O)(=O)N=c2nn[nH]n2C(F)(F)S(N)(=O)=O)[nH]1,103,100,<1
CC(=O)Oc1cccc(C(N)=O)n1,C=C(O)Oc1cccc(C(=N)O)n1,147,152,<1
CC(=O)Oc1cccc(C(N)=O)n1,C=C(O)Oc1cccc(C(N)=O)n1,93,97,<1
CC(=O)Oc1cccc(C(N)=O)n1,CC(=O)Oc1cccc(C(=N)O)n1,56,57,<1
O=C(O)C1CC([N+](=O)[O-])C(=O)O1,O=C1OC(=C(O)O)CC1[N+](=O)[O-],99,96,<1
O=C(O)C1CC([N+](=O)[O-])C(=O)O1,O=C1OC(=C(O)O)CC1=[N+]([O-])O,115,114,<1
O=C(O)C1CC([N+](=O)[O-])C(=O)O1,O=C1OC(C(=O)O)CC1=[N+]([O-])O,21,24,<1
O=C(O)C1CC([N+](=O)[O-])C(=O)O1,O=[N+]([O-])C1=C(O)OC(=C(O)O)C1,139,138,<1
CC(CCC(C)(C)C)C(=O)N=[N+]=[N-],CC(CCC(C)(C)C)=C(O)N=[N+]=[N-],83,81,<1
CC(=O)Nc1ccc(Br)cc1,C=C(O)Nc1ccc(Br)cc1,101,104,<1